## Computed tautomeric equilibria (isolated molecules, 298.15 K, ±0.5 kcal/mol)

tautomer A: tautomer B | ΔH (A to B) (kcal/mol) | ΔG (A to B) (kcal/mol) | B at equilibrium (%)
C[Si](C)(C)c1cc([SiH3])n[nH]1: C[Si](C)(C)c1cc([SiH3])[nH]n1 | 0.5 | 0.4 | 34
C=CCCCC(=O)OO: C=CCCC=C(O)OO | 27.3 | 26.2 | <1
OCCC(=S)COC(F)(F)F: OCCC(S)=COC(F)(F)F | -0.3 | -0.7 | 77
OCCC(=S)COC(F)(F)F: OCC=C(S)COC(F)(F)F | -0.2 | -0.8 | 78
CC(=O)NCC(=O)NCCO: C=C(O)NC=C(O)NCCO | 48.5 | 48.6 | <1
CC(=O)NCC(=O)NCCO: C=C(O)NCC(=O)NCCO | 24.3 | 25.2 | <1
CC(=O)NCC(=O)NCCO: CC(O)=NCC(=O)NCCO | 13.4 | 14.2 | <1
CC(=O)NCC(=O)NCCO: CC(=O)NC=C(O)NCCO | 23.6 | 23.9 | <1